**Torsional energies (computed, isolated molecules, the rest relaxed at each angle, atoms numbered as in the SMILES, hydrogens last, ±0.1 kcal/mol)**

N#Cc1ccc([C@@H]2CN2)cc1:

C5-C6-C7-C8 angle (degrees): energy (kcal/mol)
- 0: 2.5
- 30: 0.7
- 60: 0.0
- 90: 0.8
- 120: 2.0
- 150: 2.8
- 180: 2.5
- 210: 0.7
- 240: 0.0
- 270: 0.8
- 300: 2.0
- 330: 2.8

O=[N+]([O-])c1ccc(CBr)cc1:

C6-C7-C8-Br9 angle (degrees): energy (kcal/mol)
- 0: 1.7
- 30: 1.3
- 60: 0.4
- 90: 0.0
- 120: 0.4
- 150: 1.2
- 180: 1.7
- 210: 1.2
- 240: 0.4
- 270: 0.0
- 300: 0.4
- 330: 1.3

C=C(C)/C=C/O:

C1-C2-C4-C5 angle (degrees): energy (kcal/mol)
- 0: 3.7
- 30: 2.9
- 60: 3.5
- 90: 5.6
- 120: 5.3
- 150: 1.8
- 180: 0.0
- 210: 1.8
- 240: 5.3
- 270: 5.6
- 300: 3.5
- 330: 2.9

C=C=CC=O:

C2-C3-C4-O5 angle (degrees): energy (kcal/mol)
- 0: 2.9
- 30: 3.8
- 60: 6.2
- 90: 8.3
- 120: 5.3
- 150: 1.4
- 180: 0.0
- 210: 1.4
- 240: 5.3
- 270: 8.3
- 300: 6.2
- 330: 3.8